## Effects of one substituent (computed, gas phase, 298.15 K, machine-learned potential, ±0.5 kcal/mol)

### Bond dissociation enthalpy

{"substituent": "isopropyl", "molecule": "CC(C)COC(=O)NCC(=O)O", "product": "[CH2]C(C)C + [O]C(=O)NCC(=O)O", "bond_dissociation_enthalpy_kcal_per_mol": 90.8}
{"substituent": "H", "molecule": "COC(=O)NCC(=O)O", "product": "[CH3] + [O]C(=O)NCC(=O)O", "bond_dissociation_enthalpy_kcal_per_mol": 88.2}
{"substituent": "formyl", "molecule": "O=CCOC(=O)NCC(=O)O", "product": "[CH2]C=O + [O]C(=O)NCC(=O)O", "bond_dissociation_enthalpy_kcal_per_mol": 80.8}
{"substituent": "ethyl", "molecule": "CCCOC(=O)NCC(=O)O", "product": "[CH2]CC + [O]C(=O)NCC(=O)O", "bond_dissociation_enthalpy_kcal_per_mol": 90.3}
{"substituent": "acetamido", "molecule": "CC(=O)NCOC(=O)NCC(=O)O", "product": "[CH2]NC(C)=O + [O]C(=O)NCC(=O)O", "bond_dissociation_enthalpy_kcal_per_mol": 87.9}
{"substituent": "phenyl", "molecule": "O=C(O)CNC(=O)OCc1ccccc1", "product": "[O]C(=O)NCC(=O)O + [CH2]c1ccccc1", "bond_dissociation_enthalpy_kcal_per_mol": 76.7}
{"substituent": "methoxy", "molecule": "COCOC(=O)NCC(=O)O", "product": "[CH2]OC + [O]C(=O)NCC(=O)O", "bond_dissociation_enthalpy_kcal_per_mol": 89.6}
{"substituent": "dimethylamino", "molecule": "CN(C)COC(=O)NCC(=O)O", "product": "[CH2]N(C)C + [O]C(=O)NCC(=O)O", "bond_dissociation_enthalpy_kcal_per_mol": 85.6}

### Hydrogenation of the C=C bond with [H][H]

{"substituent": "methylsulfonyl", "molecule": "CS(=O)(=O)C1=CC1N", "product": "CS(=O)(=O)C1CC1N", "reaction_enthalpy_kcal_per_mol": -58.2}
{"substituent": "methoxymethyl", "molecule": "COCC1=CC1N", "product": "COCC1CC1N", "reaction_enthalpy_kcal_per_mol": -52.1}
{"substituent": "cyclobutyl", "molecule": "NC1C=C1C1CCC1", "product": "NC1CC1C1CCC1", "reaction_enthalpy_kcal_per_mol": -49.9}
{"substituent": "propynyl", "molecule": "CC#CC1=CC1N", "product": "CC#CC1CC1N", "reaction_enthalpy_kcal_per_mol": -49.0}
{"substituent": "4-(trifluoromethyl)phenyl", "molecule": "NC1C=C1c1ccc(C(F)(F)F)cc1", "product": "NC1CC1c1ccc(C(F)(F)F)cc1", "reaction_enthalpy_kcal_per_mol": -47.4}
{"substituent": "2-thienyl", "molecule": "NC1C=C1c1cccs1", "product": "NC1CC1c1cccs1", "reaction_enthalpy_kcal_per_mol": -47.2}
{"substituent": "H", "molecule": "NC1C=C1", "product": "NC1CC1", "reaction_enthalpy_kcal_per_mol": -52.7}

### Hydrogenation of the C=O bond with [H][H]

{"substituent": "H", "molecule": "O=CCC(=O)S", "product": "O=C(S)CCO", "reaction_enthalpy_kcal_per_mol": -21.1}
{"substituent": "cyano", "molecule": "N#CC(=O)CC(=O)S", "product": "N#CC(O)CC(=O)S", "reaction_enthalpy_kcal_per_mol": -23.8}
{"substituent": "methyl", "molecule": "CC(=O)CC(=O)S", "product": "CC(O)CC(=O)S", "reaction_enthalpy_kcal_per_mol": -17.8}
{"substituent": "allyl", "molecule": "C=CCC(=O)CC(=O)S", "product": "C=CCC(O)CC(=O)S", "reaction_enthalpy_kcal_per_mol": -18.5}
{"substituent": "phenyl", "molecule": "O=C(S)CC(=O)c1ccccc1", "product": "O=C(S)CC(O)c1ccccc1", "reaction_enthalpy_kcal_per_mol": -15.4}
{"substituent": "chloromethyl", "molecule": "O=C(S)CC(=O)CCl", "product": "O=C(S)CC(O)CCl", "reaction_enthalpy_kcal_per_mol": -19.4}